Conformers, computed (gas phase, atoms numbered as in the SMILES, hydrogens last, ±0.4 kJ/mol):

CC(C)[C@H]1SOC[C@@H]1C(C)(C)C

conformer,shape,ΔE (kJ/mol)
1,C1-C2-C4-S5 -54°; C7-C8-C9-C10 -65°,0.00
2,C1-C2-C4-S5 177°; C7-C8-C9-C10 177°,3.72
3,C1-C2-C4-S5 174°; C7-C8-C9-C10 173°,6.32

CC(=O)N/C=N\C(=O)CC#N

conformer,shape,ΔE (kJ/mol)
1,C1-C2-N4-C5 180°; C2-N4-C5-N6 -179°; C5-N6-C7-O8 0°; N6-C7-C9-C10 -179°; hydrogen bond N4-H···O8 1.88 Å,0.00
2,C1-C2-N4-C5 0°; C2-N4-C5-N6 -180°; C5-N6-C7-O8 -1°; N6-C7-C9-C10 -180°; hydrogen bond N4-H···O8 1.91 Å,11.57
3,C1-C2-N4-C5 -1°; C2-N4-C5-N6 178°; C5-N6-C7-O8 8°; N6-C7-C9-C10 53°; hydrogen bond N4-H···O8 1.92 Å,13.11
4,C1-C2-N4-C5 0°; C2-N4-C5-N6 -179°; C5-N6-C7-O8 -3°; N6-C7-C9-C10 -118°; hydrogen bond N4-H···O8 1.90 Å,17.65

C=C[C@H](OC(=O)C[C@H]1CO1)c1ccccc1

conformer,shape,ΔE (kJ/mol)
1,C1-C2-C3-O4 1°; C2-C3-O4-C5 154°; C3-O4-C5-O6 -5°; O4-C5-C7-C8 174°; C5-C7-C8-C9 92°,0.00
2,C1-C2-C3-O4 -122°; C2-C3-O4-C5 162°; C3-O4-C5-O6 -5°; O4-C5-C7-C8 -29°; C5-C7-C8-C9 -138°,1.69
3,C1-C2-C3-O4 -2°; C2-C3-O4-C5 151°; C3-O4-C5-O6 -3°; O4-C5-C7-C8 32°; C5-C7-C8-C9 90°,2.17
4,C1-C2-C3-O4 -122°; C2-C3-O4-C5 160°; C3-O4-C5-O6 -6°; O4-C5-C7-C8 -103°; C5-C7-C8-C9 89°,2.51
5,C1-C2-C3-O4 -114°; C2-C3-O4-C5 85°; C3-O4-C5-O6 3°; O4-C5-C7-C8 -173°; C5-C7-C8-C9 95°,2.52

C=C[C@H](OC(=O)C[C@@H]1CO1)c1ccccc1

conformer,shape,ΔE (kJ/mol)
1,C1-C2-C3-O4 0°; C2-C3-O4-C5 153°; C3-O4-C5-O6 -4°; O4-C5-C7-C8 167°; C5-C7-C8-C9 -98°,0.00
2,C1-C2-C3-O4 -7°; C2-C3-O4-C5 147°; C3-O4-C5-O6 1°; O4-C5-C7-C8 21°; C5-C7-C8-C9 138°,0.38
3,C1-C2-C3-O4 -1°; C2-C3-O4-C5 157°; C3-O4-C5-O6 -7°; O4-C5-C7-C8 -70°; C5-C7-C8-C9 -87°,0.43
4,C1-C2-C3-O4 -122°; C2-C3-O4-C5 160°; C3-O4-C5-O6 -3°; O4-C5-C7-C8 175°; C5-C7-C8-C9 -95°,2.16
5,C1-C2-C3-O4 -1°; C2-C3-O4-C5 156°; C3-O4-C5-O6 -4°; O4-C5-C7-C8 42°; C5-C7-C8-C9 -92°,2.34